A distorted molecule: calculated positions (Å) and forces (eV/Å, ±0.009); atoms in the order of the SMILES, hydrogens last

NC(=O)[C@H]1CO1

Energy above the relaxed shape: 1.334 eV

11
positions, forces
N -0.743 -0.667 1.338 4.215 6.820 -3.145
C -0.067 -1.012 0.160 -3.208 -1.410 3.849
O -0.308 -2.139 -0.202 1.273 -0.465 -1.974
C 0.769 0.037 -0.450 2.637 -6.937 -1.033
C 0.180 1.163 -0.916 -4.969 5.309 -3.688
O 0.918 1.204 0.230 2.126 1.340 2.147
H -1.207 -1.222 1.900 -2.591 -3.897 2.618
H -0.532 0.270 1.734 -0.257 -1.227 -0.456
H 1.593 -0.549 -1.039 -0.928 1.773 1.159
H 0.556 1.707 -1.826 -0.145 -0.612 1.077
H -0.941 1.389 -0.720 1.848 -0.694 -0.553